# Electron affinities of radicals, computed (isolated molecules, 298.15 K, ±0.6 kcal/mol)

radical: anion | electron affinity (kcal/mol)
- C[C](C=O)NC(=O)c1ccccc1: C[C-](C=O)NC(=O)c1ccccc1 | 42.4
- CC(C)C[N]C(=O)c1ccccc1: CC(C)C[N-]C(=O)c1ccccc1 | 67.6
- CC(C)[N]C(=O)c1ccccc1: CC(C)[N-]C(=O)c1ccccc1 | 67.8
- CC(C=O)[N]C(=O)c1ccccc1: CC(C=O)[N-]C(=O)c1ccccc1 | 76.9